Isomers, computed (isolated molecules, 298.15 K)

C10H13NOS (±0.6 kcal/mol):

isomer: relative enthalpy (kcal/mol)
O/N=C(\CC1CCC1)c1cccs1: 71.7
C=C[C@H](C#CC)S/C=C\NC(C)=O: 69.3
CC[C@H](S)NC(=O)c1ccccc1: 3.9
Cc1ccc(CSCC(N)=O)cc1: 0.0

C11H13FN2O2 (±0.3 kcal/mol):

CO/C(CC(N)=O)=N\Cc1ccc(F)cc1: 3.0
CO/C(CC(N)=O)=N/Cc1ccc(F)cc1: 0.0

C4H4BrN3O (±0.19 kcal/mol):

[N-]=[N+]=NC(=O)/C=C\CBr: 1.2
[N-]=[N+]=NC(=O)/C=C/CBr: 0.0